## Electron affinities of radicals, computed (gas phase, 298.15 K, ±0.5 kcal/mol)

radical: anion, electron affinity (kcal/mol)
O=CN1CCCC(N[N]CCO)C1: O=CN1CCCC(N[N-]CCO)C1, 20.5
O=CN1CCCC([N]NCCO)C1: O=CN1CCCC([N-]NCCO)C1, 31.0
O=CCC(=O)[C]1CCC1: O=CCC(=O)[C-]1CCC1, 44.8
[O]CCNNC1CCCN(C=O)C1: O=CN1CCCC(NNCC[O-])C1, 55.7
COC(C)([O])C=O: COC(C)([O-])C=O, 61.7
O=C[CH]C(=O)C1CCC1: O=C[CH-]C(=O)C1CCC1, 67.6
N#CC1=C[N]C(C(=O)O)=N1: N#Cc1c[n-]c(C(=O)O)n1, 102.1
N#Cc1c[nH]c(C([O])=O)n1: N#Cc1c[nH]c(C(=O)[O-])n1, 102.3